Torsional profiles, calculated (gas phase, the rest relaxed at each angle, atoms numbered as in the SMILES, hydrogens last, ±0.004 eV):

COC(=O)[C@@H]1CC=CCC1

O2-C3-C5-C6 angle (degrees): energy (eV)
0: 0.038
30: 0.069
60: 0.107
90: 0.113
120: 0.065
150: 0.015
180: 0.004
210: 0.044
240: 0.081
270: 0.063
300: 0.013
330: 0.005

O=[N+]([O-])c1ccon1

O1-N2-C4-C5 angle (degrees): energy (eV)
0: 0.000
30: 0.029
60: 0.099
90: 0.137
120: 0.097
150: 0.029
180: 0.000
210: 0.029
240: 0.097
270: 0.137
300: 0.099
330: 0.029

CC(=O)[C@@H]1CCC(=O)N1

C1-C2-C4-C5 angle (degrees): energy (eV)
0: 0.124
30: 0.100
60: 0.055
90: 0.021
120: 0.058
150: 0.075
180: 0.103
210: 0.131
240: 0.120
270: 0.048
300: 0.000
330: 0.052

C=C=CS

C2-C3-S4-H8 angle (degrees): energy (eV)
0: 0.000
30: 0.027
60: 0.063
90: 0.055
120: 0.026
150: 0.018
180: 0.027
210: 0.018
240: 0.026
270: 0.055
300: 0.063
330: 0.027

CSCc1ccc(C#N)cc1

C1-S2-C3-C4 angle (degrees): energy (eV)
0: 0.149
30: 0.075
60: 0.000
90: 0.064
120: 0.139
150: 0.089
180: 0.047
210: 0.089
240: 0.139
270: 0.064
300: 0.000
330: 0.075